Computed electron affinities of radicals (gas phase, 298.15 K, machine-learned potential, ±2 kJ/mol)

radical: anion, electron affinity (kJ/mol)
C#CN1CCO[C](C(N)=O)C1: C#CN1CCO[C-](C(N)=O)C1, 147.0
C#CN1CCO[C](C(=O)OC)C1: C#CN1CCO[C-](C(=O)OC)C1, 157.0
C#CN1CCO[C](C#N)C1: C#CN1CCO[C-](C#N)C1, 160.5
C#CN1CCO[C](C(C)=O)C1: C#CN1CCO[C-](C(C)=O)C1, 161.8
C#CN1CCO[C](C(=O)O)C1: C#CN1CCO[C-](C(=O)O)C1, 170.0
[C]#CN1CCOC(C(C)(C)C)C1: [C-]#CN1CCOC(C(C)(C)C)C1, 202.3
C#CN1CCOC(C([CH2])=O)C1: C#CN1CCOC(C([CH2-])=O)C1, 204.8
[C]#CN1CCOC(C(C)=O)C1: [C-]#CN1CCOC(C(C)=O)C1, 221.1
[C]#CN1CCOC(C(=O)OC)C1: [C-]#CN1CCOC(C(=O)OC)C1, 223.8
[C]#CN1CCOC(C(N)=O)C1: [C-]#CN1CCOC(C(N)=O)C1, 225.1
[C]#CN1CCOC(Br)C1: [C-]#CN1CCOC(Br)C1, 226.8
[C]#CN1CCOC(C(=O)O)C1: [C-]#CN1CCOC(C(=O)O)C1, 237.0
[C]#CN1CCOC(C(F)(F)F)C1: [C-]#CN1CCOC(C(F)(F)F)C1, 238.3
[C]#CN1CCOC(C#N)C1: [C-]#CN1CCOC(C#N)C1, 253.9
C#CN1CCOC(C([NH])=O)C1: C#CN1CCOC(C([NH-])=O)C1, 303.8
C#CN1CCOC(C([O])=O)C1: C#CN1CCOC(C(=O)[O-])C1, 367.1